## Computed bond strengths (gas phase, 298.15 K, ±2 kJ/mol)

### FC(F)C1=CCCC1C1CC1

bond: radicals formed; bond dissociation enthalpy (kJ/mol)
C-H: FC(F)C1=CCC[C]1C1CC1 + [H] (hydrogen atom); 350
C-H: FC(F)C1=C[CH]CC1C1CC1 + [H] (hydrogen atom); 353
C-C: FC(F)C1=CCC[CH]1 + [CH]1CC1; 357
C-H: F[C](F)C1=CCCC1C1CC1 + [H] (hydrogen atom); 383
C-H: FC(F)C1=CC[CH]C1C1CC1 + [H] (hydrogen atom); 407
C-F: [F] (fluorine atom) + F[CH]C1=CCCC1C1CC1; 442
C-H: FC(F)C1=CCCC1[C]1CC1 + [H] (hydrogen atom); 447
C-H: FC(F)C1=CCCC1C1[CH]C1 + [H] (hydrogen atom); 455
C-C: F[CH]F + [C]1=CCCC1C1CC1; 458
C-H: FC(F)C1=[C]CCC1C1CC1 + [H] (hydrogen atom); 477

### FC(F)C1CCC=C1Oc1ccccc1

C-O: [O]C1=CCCC1C(F)F + [c]1ccccc1 (phenyl radical); 311
C-C: F[CH]F + [CH]1CCC=C1Oc1ccccc1; 343
C-O: FC(F)C1[C]=CCC1 + [O]c1ccccc1 (phenoxy radical); 353
C-H: FC(F)C1C[CH]C=C1Oc1ccccc1 + [H] (hydrogen atom); 357
C-H: FC(F)[C]1CCC=C1Oc1ccccc1 + [H] (hydrogen atom); 361
C-H: FC(F)C1[CH]CC=C1Oc1ccccc1 + [H] (hydrogen atom); 410
C-H: F[C](F)C1CCC=C1Oc1ccccc1 + [H] (hydrogen atom); 427
C-H: FC(F)C1CCC=C1Oc1c[c]ccc1 + [H] (hydrogen atom); 472
C-H: FC(F)C1CCC=C1Oc1cc[c]cc1 + [H] (hydrogen atom); 474
C-H: FC(F)C1CCC=C1Oc1[c]cccc1 + [H] (hydrogen atom); 476
C-H: FC(F)C1CC[C]=C1Oc1ccccc1 + [H] (hydrogen atom); 485
C-F: [F] (fluorine atom) + F[CH]C1CCC=C1Oc1ccccc1; 509

### FC(F)C1CCC=C1c1ccco1

C-H: FC(F)C1C[CH]C=C1c1ccco1 + [H] (hydrogen atom); 332
C-C: F[CH]F + [CH]1CCC=C1c1ccco1; 343
C-H: FC(F)[C]1CCC=C1c1ccco1 + [H] (hydrogen atom); 366
C-H: FC(F)C1[CH]CC=C1c1ccco1 + [H] (hydrogen atom); 414
C-H: F[C](F)C1CCC=C1c1ccco1 + [H] (hydrogen atom); 424
C-H: FC(F)C1CC[C]=C1c1ccco1 + [H] (hydrogen atom); 482
C-H: FC(F)C1CCC=C1c1[c]cco1 + [H] (hydrogen atom); 501
C-H: FC(F)C1CCC=C1c1cc[c]o1 + [H] (hydrogen atom); 502
C-H: FC(F)C1CCC=C1c1c[c]co1 + [H] (hydrogen atom); 502
C-F: [F] (fluorine atom) + F[CH]C1CCC=C1c1ccco1; 508
C-C: FC(F)C1[C]=CCC1 + [c]1ccco1; 550

### FC1C=CCC1

C-H: FC1C=C[CH]C1 + [H] (hydrogen atom); 358
C-H: F[C]1C=CCC1 + [H] (hydrogen atom); 364
C-H: FC1[CH]CC=C1 + [H] (hydrogen atom); 411
C-F: [F] (fluorine atom) + [CH]1C=CCC1; 417
C-H: FC1C=[C]CC1 + [H] (hydrogen atom); 476
C-H: FC1[C]=CCC1 + [H] (hydrogen atom); 482

### FCC1=CCCC1

C-H: FCC1=C[CH]CC1 + [H] (hydrogen atom); 351
C-H: F[CH]C1=CCCC1 + [H] (hydrogen atom); 356
C-H: FCC1=CCC[CH]1 + [H] (hydrogen atom); 359
C-H: FCC1=CC[CH]C1 + [H] (hydrogen atom); 404
C-F: [F] (fluorine atom) + [CH2]C1=CCCC1; 407
C-C: [CH2]F + [C]1=CCCC1; 445
C-H: FCC1=[C]CCC1 + [H] (hydrogen atom); 478

### FCC1=CCCC1OC(F)(F)F

C-H: FCC1=C[CH]CC1OC(F)(F)F + [H] (hydrogen atom); 357
C-H: F[CH]C1=CCCC1OC(F)(F)F + [H] (hydrogen atom); 362
C-O: FCC1=CCC[CH]1 + [O]C(F)(F)F; 363
C-H: FCC1=CCC[C]1OC(F)(F)F + [H] (hydrogen atom); 370
C-F: [F] (fluorine atom) + [CH2]C1=CCCC1OC(F)(F)F; 410
C-H: FCC1=CC[CH]C1OC(F)(F)F + [H] (hydrogen atom); 412
C-O: [O]C1CCC=C1CF + F[C](F)F; 441
C-C: [CH2]F + FC(F)(F)OC1[C]=CCC1; 453
C-H: FCC1=[C]CCC1OC(F)(F)F + [H] (hydrogen atom); 479
C-F: FCC1=CCCC1O[C](F)F + [F] (fluorine atom); 536